Calculated conformers of C=C/C=C/C=N/S (gas phase, atoms numbered as in the SMILES, hydrogens last, from a machine-learned potential, ±0.004 eV)

| conformer | shape | energy above the lowest (eV) |
| --- | --- | --- |
| 1 | C1-C2-C3-C4 180°; C3-C4-C5-N6 180°; C5-N6-S7-H14 180° | 0.000 |
| 2 | C1-C2-C3-C4 -180°; C3-C4-C5-N6 1°; C5-N6-S7-H14 -179° | 0.117 |
| 3 | C1-C2-C3-C4 -26°; C3-C4-C5-N6 -180°; C5-N6-S7-H14 180° | 0.133 |
| 4 | C1-C2-C3-C4 -30°; C3-C4-C5-N6 -4°; C5-N6-S7-H14 -180° | 0.256 |